# Heats of reaction, calculated (gas phase, 298.15 K, from a machine-learned potential, ±3 kJ/mol)

{"reaction": "Cc1ccc(CC(=O)NCC(N)=O)cc1 + water (O) -> Cc1ccc(CC(=O)O)cc1 + NCC(N)=O", "delta_h_kj_per_mol": 35}
{"reaction": "CC1Nc2ncc(S)nc2C2CCC12 + hydrogen ([H][H]) -> CCC1Cc2nc(S)cnc2NC1C", "delta_h_kj_per_mol": -133}
{"reaction": "CP(C)CC(N)C#N + water (O) -> CP(C)CC(N)C(N)=O", "delta_h_kj_per_mol": -88}